Enthalpies of homolysis, computed (isolated molecules, 298.15 K, ±2 kJ/mol)

**CC(C)CC(=O)OCN**

bond: radicals formed, enthalpy of homolysis (kJ/mol)
- N-H: CC(C)CC(=O)OC[NH] + [H] (hydrogen atom), 432.9
- C-H: [CH2]C(C)CC(=O)OCN + [H] (hydrogen atom), 426.2
- C-O: CC(C)C[C]=O + NC[O], 415.0
- C-H: C[C](C)CC(=O)OCN + [H] (hydrogen atom), 406.0
- C-H: CC(C)CC(=O)O[CH]N + [H] (hydrogen atom), 405.1
- C-H: CC(C)[CH]C(=O)OCN + [H] (hydrogen atom), 395.3
- C-C: [CH2]C(C)C + NCO[C]=O, 387.5
- C-N: [CH2]OC(=O)CC(C)C + [NH2] (amino radical), 378.0
- C-C: [CH3] (methyl radical) + C[CH]CC(=O)OCN, 374.1
- C-O: CC(C)CC([O])=O + [CH2]N, 363.5
- C-C: C[CH]C (isopropyl radical) + [CH2]C(=O)OCN, 354.4

**CC(C)CC(=O)OCS**

- C-H: [CH2]C(C)CC(=O)OCS + [H] (hydrogen atom), 426.3
- C-O: CC(C)C[C]=O + [O]CS, 416.4
- C-H: C[C](C)CC(=O)OCS + [H] (hydrogen atom), 407.6
- C-H: CC(C)CC(=O)O[CH]S + [H] (hydrogen atom), 405.1
- C-C: [CH2]C(C)C + O=[C]OCS, 397.5
- C-H: CC(C)[CH]C(=O)OCS + [H] (hydrogen atom), 394.2
- C-C: [CH3] (methyl radical) + C[CH]CC(=O)OCS, 372.8
- S-H: CC(C)CC(=O)OC[S] + [H] (hydrogen atom), 367.4
- C-C: C[CH]C (isopropyl radical) + [CH2]C(=O)OCS, 354.5
- C-O: CC(C)CC([O])=O + [CH2]S, 347.5
- C-S: [CH2]OC(=O)CC(C)C + [SH] (sulfanyl radical), 311.7

**CC(C)CC(=O)OCS(C)(=O)=O**

- C-H: [CH2]S(=O)(=O)COC(=O)CC(C)C + [H] (hydrogen atom), 437.0
- C-H: [CH2]C(C)CC(=O)OCS(C)(=O)=O + [H] (hydrogen atom), 427.4
- C-O: CC(C)C[C]=O + CS(=O)(=O)C[O], 419.8
- C-H: CC(C)CC(=O)O[CH]S(C)(=O)=O + [H] (hydrogen atom), 415.2
- C-C: [CH2]C(C)C + CS(=O)(=O)CO[C]=O, 402.7
- C-H: C[C](C)CC(=O)OCS(C)(=O)=O + [H] (hydrogen atom), 402.6
- C-H: CC(C)[CH]C(=O)OCS(C)(=O)=O + [H] (hydrogen atom), 395.2
- C-C: [CH3] (methyl radical) + C[CH]CC(=O)OCS(C)(=O)=O, 373.4
- C-O: CC(C)CC([O])=O + [CH2]S(C)(=O)=O, 367.8
- C-C: C[CH]C (isopropyl radical) + [CH2]C(=O)OCS(C)(=O)=O, 357.0
- C-S: CC(C)CC(=O)OC[S](=O)=O + [CH3] (methyl radical), 299.5
- C-S: [CH2]OC(=O)CC(C)C + C[S](=O)=O, 282.2

**CC(C)CC(=O)OC[N+](=O)[O-]**

- C-H: [CH2]C(C)CC(=O)OC[N+](=O)[O-] + [H] (hydrogen atom), 426.8
- C-O: CC(C)C[C]=O + [O]C[N+](=O)[O-], 416.6
- C-H: CC(C)CC(=O)O[CH][N+](=O)[O-] + [H] (hydrogen atom), 415.8
- C-C: [CH2]C(C)C + O=[C]OC[N+](=O)[O-], 411.3
- C-H: C[C](C)CC(=O)OC[N+](=O)[O-] + [H] (hydrogen atom), 403.9
- C-H: CC(C)[CH]C(=O)OC[N+](=O)[O-] + [H] (hydrogen atom), 394.9
- C-C: [CH3] (methyl radical) + C[CH]CC(=O)OC[N+](=O)[O-], 373.9
- C-O: CC(C)CC([O])=O + [CH2][N+](=O)[O-], 367.3
- C-C: C[CH]C (isopropyl radical) + [CH2]C(=O)OC[N+](=O)[O-], 356.6
- C-N: [CH2]OC(=O)CC(C)C + O=[N+][O-], 247.6